**Calculated electron affinities of radicals (isolated molecules, 298.15 K, ±0.5 kcal/mol)**

radical	anion	electron affinity (kcal/mol)
CC(=O)N1CCC(C[NH])CC1=O	CC(=O)N1CCC(C[NH-])CC1=O	32.7
CC(=O)N1CCC([NH])CC1=O	CC(=O)N1CCC([NH-])CC1=O	35.4
[CH2]C(=O)N1CCC(C2CC2)CC1=O	[CH2-]C(=O)N1CCC(C2CC2)CC1=O	44.1
[CH2]C(=O)N1CCC(N)CC1=O	[CH2-]C(=O)N1CCC(N)CC1=O	44.8
[CH2]C(=O)N1CCC(CN)CC1=O	[CH2-]C(=O)N1CCC(CN)CC1=O	46.0
[CH2]C(=O)N1CCC(O)CC1=O	[CH2-]C(=O)N1CCC(O)CC1=O	46.1
[CH2]C(=O)N1CCC(Cc2ccccc2)CC1=O	[CH2-]C(=O)N1CCC(Cc2ccccc2)CC1=O	47.1
CC(=O)N1CCC(C2CC2)[CH]C1=O	CC(=O)N1CCC(C2CC2)[CH-]C1=O	48.4
CC(=O)N1CC[C](C=O)CC1=O	CC(=O)N1CC[C-](C=O)CC1=O	49.4
[CH2]C(=O)N1CCC(Cl)CC1=O	[CH2-]C(=O)N1CCC(Cl)CC1=O	49.6
CC(=O)N1CCC(Cc2ccccc2)[CH]C1=O	CC(=O)N1CCC(Cc2ccccc2)[CH-]C1=O	50.1
[CH2]C(=O)N1CCC(C=O)CC1=O	[CH2-]C(=O)N1CCC(C=O)CC1=O	50.2
CC(=O)N1CCC(CN)[CH]C1=O	CC(=O)N1CCC(CN)[CH-]C1=O	50.7
CC(=O)N1CCC(N)[CH]C1=O	CC(=O)N1CCC(N)[CH-]C1=O	51.4
CC(=O)N1CC[C](S(C)(=O)=O)CC1=O	CC(=O)N1CC[C-](S(C)(=O)=O)CC1=O	53.7
[CH2]C(=O)N1CCC(S(C)(=O)=O)CC1=O	[CH2-]C(=O)N1CCC(S(C)(=O)=O)CC1=O	57.8
CC(=O)N1CCC(O)[CH]C1=O	CC(=O)N1CCC(O)[CH-]C1=O	58.4
CC(=O)N1CCC(C=O)[CH]C1=O	CC(=O)N1CCC(C=O)[CH-]C1=O	58.5
CC(=O)N1CCC([O])CC1=O	CC(=O)N1CCC([O-])CC1=O	61.7
[CH2]S(=O)(=O)C1CCN(C(C)=O)C(=O)C1	[CH2-]S(=O)(=O)C1CCN(C(C)=O)C(=O)C1	64.4
CC(=O)N1CCC(S(C)(=O)=O)[CH]C1=O	CC(=O)N1CCC(S(C)(=O)=O)[CH-]C1=O	64.8